Conformers (calculated, gas phase, atoms numbered as in the SMILES, hydrogens last, machine-learned potential, ±0.1 kcal/mol)

C[C@H](CC(=O)O)N=O

conformer: shape | ΔE (kcal/mol)
1: C1-C2-C3-C4 73°; C2-C3-C4-O5 12°; C3-C4-O6-H15 -178°; C1-C2-N7-O8 122° | 0.00
2: C1-C2-C3-C4 178°; C2-C3-C4-O5 -6°; C3-C4-O6-H15 179°; C1-C2-N7-O8 -90° | 0.35
3: C1-C2-C3-C4 71°; C2-C3-C4-O5 8°; C3-C4-O6-H15 -179°; C1-C2-N7-O8 -107° | 0.57
4: C1-C2-C3-C4 65°; C2-C3-C4-O5 -108°; C3-C4-O6-H15 -179°; C1-C2-N7-O8 124° | 0.75
5: C1-C2-C3-C4 -177°; C2-C3-C4-O5 155°; C3-C4-O6-H15 -179°; C1-C2-N7-O8 -94° | 1.54

C[C@H](CC1CC1)N=O

1: C1-C2-C3-C4 178°; C2-C3-C4-C5 -152°; C1-C2-N7-O8 -115° | 0.00
2: C1-C2-C3-C4 66°; C2-C3-C4-C5 80°; C1-C2-N7-O8 -122° | 0.45
3: C1-C2-C3-C4 -56°; C2-C3-C4-C5 -152°; C1-C2-N7-O8 0° | 0.47
4: C1-C2-C3-C4 -56°; C2-C3-C4-C5 90°; C1-C2-N7-O8 3° | 0.70
5: C1-C2-C3-C4 170°; C2-C3-C4-C5 -153°; C1-C2-N7-O8 1° | 0.72